# Bonds broken and formed, calculated (isolated molecules, 298.15 K, bond dissociation enthalpies in kJ/mol, from a machine-learned potential, ±3 kJ/mol)

CCCc1ccc([N+](=O)[O-])cc1 + O -> CC(O)Cc1ccc([N+](=O)[O-])cc1 + [H][H]: ΔH 71.8 kJ/mol
  broken: C-H in CCCc1ccc([N+](=O)[O-])cc1 414.9, O-H in O 496.4
  formed: C-O in CC(O)Cc1ccc([N+](=O)[O-])cc1 404.1, H-H in [H][H] 435.4

C#Cc1ccc2ccc(C(C)=O)cc2n1 + F -> C#Cc1ccc2ccc(F)cc2n1 + CC=O: ΔH 79.6 kJ/mol
  broken: C-C in C#Cc1ccc2ccc(C(C)=O)cc2n1 411.1, F-H in F 570.3
  formed: C-F in C#Cc1ccc2ccc(F)cc2n1 528.9, C-H in CC=O 372.9

CS(=O)(=O)c1cccc2ccc(CN)cc12 + O -> NO + Cc1ccc2cccc(S(C)(=O)=O)c2c1: ΔH 162.8 kJ/mol
  broken: N-C in CS(=O)(=O)c1cccc2ccc(CN)cc12 304.6, O-H in O 496.4
  formed: N-O in NO 265.9, C-H in Cc1ccc2cccc(S(C)(=O)=O)c2c1 372.3